Relaxed molecules: calculated positions (Å); atoms in the order of the SMILES, hydrogens last

# C=C(CC#N)CO/C=C\C

{"atoms": ["C", "C", "C", "C", "N", "C", "O", "C", "C", "C", "H", "H", "H", "H", "H", "H", "H", "H", "H", "H", "H"],
 "positions": [[1.666, 1.443, -1.918], [1.333, 0.911, -0.746], [2.19, -0.076, 0.009], [3.455, -0.371, -0.656], [4.452, -0.59, -1.198], [0.058, 1.272, -0.05], [-0.619, 0.07, 0.293], [-1.749, 0.264, 1.04], [-2.644, -0.703, 1.231], [-2.552, -2.076, 0.647], [2.604, 1.212, -2.401], [0.997, 2.131, -2.418], [2.403, 0.307, 1.01], [1.636, -1.004, 0.145], [0.274, 1.836, 0.866], [-0.564, 1.891, -0.699], [-1.854, 1.248, 1.482], [-3.486, -0.459, 1.863], [-1.696, -2.161, -0.016], [-2.453, -2.826, 1.433], [-3.452, -2.319, 0.083]]}

# ONC(=S)NOc1ccccc1

{"atoms": ["O", "N", "C", "S", "N", "O", "C", "C", "C", "C", "C", "C", "H", "H", "H", "H", "H", "H", "H", "H"],
 "positions": [[3.401, 1.867, 0.92], [2.31, 1.322, 0.283], [1.675, 2.012, -0.653], [2.062, 3.579, -1.047], [0.592, 1.366, -1.236], [0.669, -0.04, -1.139], [-0.389, -0.589, -0.423], [-1.312, 0.16, 0.289], [-2.311, -0.514, 0.989], [-2.381, -1.901, 0.978], [-1.439, -2.629, 0.256], [-0.438, -1.977, -0.449], [3.461, 2.75, 0.493], [2.25, 0.322, 0.362], [0.49, 1.62, -2.21], [-1.254, 1.236, 0.294], [-3.037, 0.06, 1.548], [-3.161, -2.41, 1.525], [-1.484, -3.709, 0.239], [0.297, -2.524, -1.021]]}

# C#C/N=C/C=C\C(=O)O

{"atoms": ["C", "C", "N", "C", "C", "C", "C", "O", "O", "H", "H", "H", "H", "H"],
 "positions": [[-2.452, -2.249, -2.418], [-1.678, -2.02, -1.518], [-0.822, -1.892, -0.492], [-0.351, -0.722, -0.228], [0.575, -0.613, 0.885], [1.18, 0.504, 1.323], [1.005, 1.848, 0.735], [0.303, 2.148, -0.197], [1.758, 2.751, 1.395], [-3.131, -2.424, -3.213], [-0.615, 0.164, -0.797], [0.777, -1.549, 1.391], [1.854, 0.45, 2.167], [1.598, 3.601, 0.965]]}

# O=C(O)CN(C(=O)O)[C@@H]1CO1

{"atoms": ["O", "C", "O", "C", "N", "C", "O", "O", "C", "C", "O", "H", "H", "H", "H", "H", "H", "H"],
 "positions": [[-2.228, 0.803, -0.179], [-2.07, -0.381, -0.306], [-3.077, -1.258, -0.455], [-0.734, -1.088, -0.304], [0.366, -0.163, -0.211], [0.72, 0.483, -1.359], [0.328, 0.188, -2.462], [1.593, 1.486, -1.122], [0.634, 0.401, 1.075], [1.981, 0.324, 1.616], [0.945, -0.562, 2.063], [-3.895, -0.745, -0.445], [-0.646, -1.668, -1.218], [-0.693, -1.771, 0.544], [1.782, 1.862, -1.989], [-0.055, 1.173, 1.398], [2.746, -0.142, 1.011], [2.304, 1.057, 2.344]]}